Computed proton affinities (gas phase, 298.15 K, ±3 kJ/mol)

COCc1cccc(Cc2ccc(F)cc2)c1:

ion formed: atom | proton affinity (kJ/mol)
- C[OH+]Cc1cccc(Cc2ccc(F)cc2)c1: O | 837

COCc1cccc(N[N+](=O)[O-])c1:

- C[OH+]Cc1cccc(N[N+](=O)[O-])c1: O | 818